# Calculated conformers (isolated molecules, atoms numbered as in the SMILES, hydrogens last, ±0.4 kJ/mol)

## Cc1sc(OC(=O)c2cnc(CO)c(O)c2)cc1C(F)(F)F

conformer  shape                                                                                                                             ΔE (kJ/mol)
1          S3-C4-O5-C6 -1°; C4-O5-C6-O7 0°; O5-C6-C8-C9 1°; N10-C11-C12-O13 -146°; C11-C12-O13-H29 -174°; hydrogen bond O15-H···O13 1.82 Å   0.00
2          S3-C4-O5-C6 -165°; C4-O5-C6-O7 -1°; O5-C6-C8-C9 1°; N10-C11-C12-O13 140°; C11-C12-O13-H29 -72°; hydrogen bond O15-H···O13 1.87 Å  3.70
3          S3-C4-O5-C6 159°; C4-O5-C6-O7 1°; O5-C6-C8-C9 178°; N10-C11-C12-O13 139°; C11-C12-O13-H29 -71°; hydrogen bond O15-H···O13 1.88 Å  4.30
4          S3-C4-O5-C6 165°; C4-O5-C6-O7 1°; O5-C6-C8-C9 178°; N10-C11-C12-O13 140°; C11-C12-O13-H29 -72°; hydrogen bond O15-H···O13 1.87 Å  4.32
5          S3-C4-O5-C6 150°; C4-O5-C6-O7 3°; O5-C6-C8-C9 179°; N10-C11-C12-O13 144°; C11-C12-O13-H29 176°; hydrogen bond O15-H···O13 1.82 Å  7.52

## Cc1sc2c(c1N[Si](C)(C)C)S[C@@H](C(=O)O)CC2

conformer  shape                                                                            ΔE (kJ/mol)
1          C5-C6-N7-Si8 -92°; C6-N7-Si8-C9 49°; S12-C13-C14-O15 97°; C13-C14-O16-H33 176°   0.00
2          C5-C6-N7-Si8 95°; C6-N7-Si8-C9 65°; S12-C13-C14-O15 103°; C13-C14-O16-H33 177°   0.19
3          C5-C6-N7-Si8 110°; C6-N7-Si8-C9 -17°; S12-C13-C14-O15 165°; C13-C14-O16-H33 6°   1.57
4          C5-C6-N7-Si8 -96°; C6-N7-Si8-C9 41°; S12-C13-C14-O15 9°; C13-C14-O16-H33 -180°   2.59
5          C5-C6-N7-Si8 97°; C6-N7-Si8-C9 140°; S12-C13-C14-O15 103°; C13-C14-O16-H33 177°  3.10

## Cc1scc(CCn2cnnc2)c1S(=O)(=O)C1CCNCC1

conformer  shape                                                                                                                    ΔE (kJ/mol)
1          C4-C5-C6-C7 92°; C5-C6-C7-N8 -55°; C6-C7-N8-C9 94°; C5-C13-S14-O15 27°; C13-S14-C17-C18 -64°; S14 on C17 equatorial      0.00
2          C4-C5-C6-C7 -93°; C5-C6-C7-N8 -169°; C6-C7-N8-C9 84°; C5-C13-S14-O15 -37°; C13-S14-C17-C18 -174°; S14 on C17 equatorial  3.00
3          C4-C5-C6-C7 97°; C5-C6-C7-N8 169°; C6-C7-N8-C9 91°; C5-C13-S14-O15 21°; C13-S14-C17-C18 62°; S14 on C17 equatorial       5.94
4          C4-C5-C6-C7 94°; C5-C6-C7-N8 -56°; C6-C7-N8-C9 -72°; C5-C13-S14-O15 19°; C13-S14-C17-C18 62°; S14 on C17 axial           7.20
5          C4-C5-C6-C7 70°; C5-C6-C7-N8 69°; C6-C7-N8-C9 -123°; C5-C13-S14-O15 -133°; C13-S14-C17-C18 -157°; S14 on C17 equatorial  7.39

## Cc1scc2c1CC[C@@H]2/N=C/c1conc1[N+](=O)[O-]

conformer  shape                                                           ΔE (kJ/mol)
1          C8-C9-N10-C11 127°; N10-C11-C12-C13 -4°; N15-C16-N17-O18 -1°    0.00
2          C8-C9-N10-C11 130°; N10-C11-C12-C13 -5°; N15-C16-N17-O18 -177°  0.00
3          C8-C9-N10-C11 133°; N10-C11-C12-C13 -4°; N15-C16-N17-O18 177°   0.05
4          C8-C9-N10-C11 132°; N10-C11-C12-C13 0°; N15-C16-N17-O18 4°      0.13